Geometry (calculated, isolated molecules, Å, at the energy minimum)

24
C7H15OP
H 3.74 -0.30 0.11
H -3.01 0.85 -1.03
H -1.14 -0.10 2.38
H 0.76 -1.65 -1.19
C 2.28 -0.17 -1.40
O -1.79 -1.88 -0.76
C 0.35 1.42 0.36
H -2.66 1.41 0.62
H -0.41 -1.66 1.93
H 4.30 0.44 -1.48
H 1.19 1.96 -0.08
C -0.04 0.23 -0.51
H -0.48 2.13 0.48
H 1.46 -1.10 0.33
C 3.50 0.00 -0.90
H -0.31 0.58 -1.51
C -2.86 0.54 0.00
H -3.77 0.05 0.35
C 1.13 -0.77 -0.66
H -2.16 -1.54 2.16
C -1.28 -1.01 1.80
H 0.66 1.10 1.36
P -1.52 -0.67 0.05
H 2.08 0.14 -2.42

Structure: C=CC[C@H](C)P(C)(C)=O

21
C6H7F5O3
H -1.59 2.16 -0.51
O 1.54 0.26 0.89
H 0.49 -1.91 -1.04
F 2.83 -3.19 -0.88
C 0.11 0.88 -0.91
F -3.65 1.10 -0.04
F -2.97 1.57 1.93
H 0.43 1.78 1.38
F -3.42 -0.47 1.41
F 1.75 -2.75 0.96
H -0.42 0.35 -1.70
C -2.89 0.66 0.97
O -0.32 2.28 1.02
O -1.64 0.40 0.57
C -0.89 1.52 0.03
C 1.06 -0.05 -0.18
H 0.71 1.67 -1.37
C 2.38 -2.18 -0.09
H 1.83 -1.11 -1.85
H 3.24 -1.63 0.29
C 1.41 -1.34 -0.87

Structure: O=C(CC(F)F)C[C@H](O)OC(F)(F)F

42
C18H21NOS
C -3.20 3.01 0.80
C 0.39 0.82 -1.29
C 2.19 -1.23 -2.48
H -1.97 3.40 2.51
C -1.94 1.33 1.98
H 2.84 2.99 -1.65
H 3.32 -0.22 -0.96
C 1.71 -2.76 -0.44
C -0.03 -2.39 1.57
H -3.50 4.04 0.68
H 1.75 -0.77 0.41
H -2.16 -1.63 0.32
H 1.55 -1.53 2.74
H 1.83 -3.21 2.24
H 3.20 -1.73 0.75
C 1.71 1.05 -1.57
H 2.29 -3.68 -0.32
H -1.26 1.05 2.76
C 2.76 0.02 -1.87
C 0.71 3.03 -1.14
H -3.60 -0.03 -0.64
C -3.66 2.05 -0.09
H -2.52 -1.57 2.05
H -4.32 2.32 -0.90
C -2.40 0.35 1.09
N -0.21 2.03 -1.02
S -0.04 -3.23 -0.05
H 0.44 4.06 -0.97
H 3.48 0.44 -2.57
H 1.38 -3.13 -2.55
H -0.17 -0.10 -1.23
C 1.77 -2.36 -1.89
C -2.34 2.65 1.83
C 1.44 -2.24 1.93
H -0.59 -3.02 2.27
C 1.92 2.46 -1.48
H 2.07 -1.19 -3.55
C -3.26 0.72 0.06
H -1.16 2.15 -0.74
C -1.97 -1.08 1.24
C 2.11 -1.77 0.65
O -0.58 -1.10 1.54

Structure: C(=C/[C@H]1CC[C@@H](OCc2ccccc2)S1)/Cc1cc[nH]c1

31
C13H17N
H 2.31 1.66 0.99
H -2.39 0.80 1.54
H 0.04 2.09 0.64
H -1.78 -2.81 3.75
H -1.09 -1.09 -1.96
C -2.18 -0.95 2.75
N 2.47 -0.11 -0.21
H 3.29 -0.44 0.29
C -0.32 -1.78 0.87
H 0.43 -2.10 0.15
C -0.31 -0.35 -1.76
C -0.95 -0.55 0.70
H 1.51 3.06 -1.10
C 0.59 1.85 -2.54
H 0.20 0.18 -3.79
H -1.52 0.98 -0.63
C -0.23 0.65 -2.90
C 0.91 2.18 -1.28
H -1.23 0.98 -3.19
H -0.12 -3.55 2.07
C 1.71 0.81 0.64
C 0.49 1.39 -0.08
C -1.55 -2.18 2.90
C -1.88 -0.15 1.66
H -2.91 -0.62 3.48
H 0.93 2.50 -3.35
C -0.62 0.37 -0.45
H 0.64 -0.88 -1.66
C -0.62 -2.59 1.96
H 1.38 0.27 1.53
H 2.80 0.39 -1.03

Structure: NC[C@H]1C=CCC[C@H]1c1ccccc1

15
C4H7N3O
H -0.48 2.10 -2.67
C -0.37 1.88 0.04
N 0.10 1.34 -2.35
O 0.09 -1.17 1.62
C -0.07 1.05 -1.00
N 0.15 -0.24 -0.56
H -0.57 2.93 0.10
H -0.32 -2.73 0.31
H -0.06 0.52 -2.91
H 0.50 -3.13 1.85
H 1.40 -2.35 0.51
C -0.01 -0.17 0.74
N -0.32 1.06 1.17
H -0.50 1.31 2.13
C 0.44 -2.42 1.03

Structure: COc1nc(N)c[nH]1

19
C6H9NO3
O -0.07 0.89 -3.31
H 0.71 -0.29 -1.03
C 0.08 1.40 -2.08
H -3.16 -1.78 -1.64
N -0.29 1.05 0.28
H 1.27 -0.82 3.40
C 1.36 -1.31 2.43
C -0.09 0.20 1.40
H 0.61 -2.11 2.38
H -0.21 0.80 2.31
H 0.16 1.60 -3.93
H -0.85 -0.59 1.40
O 0.42 2.53 -1.86
C -1.35 -0.46 -1.27
C -0.17 0.36 -1.00
H 0.33 1.84 0.28
C -2.31 -1.17 -1.46
H 2.35 -1.74 2.34
O 1.20 -0.39 1.37

Structure: C#C[C@H](NCOC)C(=O)O